**Heats of reaction (calculated, isolated molecules, 298.15 K, ±3 kJ/mol)**

reaction: ΔH (kJ/mol); ΔG (kJ/mol)
- COCC(=O)OCC(F)(F)F + ClCl -> COCC(=O)OC(Cl)C(F)(F)F + Cl: -107.6; -104.9